# Computed electron affinities of radicals (gas phase, 298.15 K, ±1.9 kJ/mol)

radical	anion	electron affinity (kJ/mol)
[O]c1c[nH]c(Cl)n1	[O-]c1c[nH]c(Cl)n1	186
[O]Cc1c[nH]c(S)n1	[O-]Cc1c[nH]c(S)n1	198
OCc1nc([S])c[nH]1	OCc1nc([S-])c[nH]1	201
[O]c1c[nH]c(C=O)n1	O=Cc1nc([O-])c[nH]1	228
O=Cc1nc([S])c[nH]1	O=Cc1nc([S-])c[nH]1	237
[O]Cc1ncc[nH]1	[O-]Cc1ncc[nH]1	242
OC1=C[N]C(Cl)=N1	Oc1c[n-]c(Cl)n1	247
OCc1c[nH]c([S])n1	OCc1c[nH]c([S-])n1	250
[O]c1nc(C=O)c[nH]1	O=Cc1c[nH]c([O-])n1	255
OCC1=C[N]C(S)=N1	OCc1c[n-]c(S)n1	261
[O]Cc1nc(F)c[nH]1	[O-]Cc1nc(F)c[nH]1	263
[O]Cc1nc(S)c[nH]1	[O-]Cc1nc(S)c[nH]1	264
OCC1=NC=C[N]1	OCc1ncc[n-]1	273
OCC1=NC(S)=C[N]1	OCc1nc(S)c[n-]1	273
O=Cc1c[nH]c([S])n1	O=Cc1c[nH]c([S-])n1	276
OCC1=NC(F)=C[N]1	OCc1nc(F)c[n-]1	282
O=CC1=NC(O)=C[N]1	O=Cc1nc(O)c[n-]1	291
O=CC1=C[N]C(O)=N1	O=Cc1c[n-]c(O)n1	295
O=CC1=NC(S)=C[N]1	O=Cc1nc(S)c[n-]1	311
O=CC1=C[N]C(S)=N1	O=Cc1c[n-]c(S)n1	311
O=CC1=NC=C[N]1	O=Cc1ncc[n-]1	322
O=CC1=C[N]C(F)=N1	O=Cc1c[n-]c(F)n1	338
O=C(O)C1=NC=C[N]1	O=C(O)c1ncc[n-]1	347
[O]C(=O)c1ncc[nH]1	O=C([O-])c1ncc[nH]1	374